## Geometry (computed, isolated molecules, Å, at the energy minimum)

20
C9H8ClNO
C 1.062 1.793 0.032
C 0.073 0.805 0.032
C -1.155 1.074 -0.752
H -0.497 -1.357 -1.337
C 1.435 -0.506 1.542
O -2.130 -2.729 0.047
C -2.482 -1.923 -0.780
H 0.909 2.698 -0.543
N -1.877 0.299 -1.463
H -1.691 -1.366 -2.655
C 2.240 1.631 0.745
H -0.493 -1.107 0.866
Cl 3.875 0.264 2.398
H -1.472 2.116 -0.740
H -3.550 -1.724 -0.966
C 0.267 -0.341 0.808
C 2.416 0.475 1.495
C -1.521 -1.102 -1.609
H 1.584 -1.388 2.147
H 3.009 2.388 0.731

Structure: O=CC/N=C\c1ccc(Cl)cc1

19
C4H10N4Si
C -1.634 0.964 -0.583
H 1.279 2.249 0.158
H -1.440 -1.574 1.468
H -2.255 1.610 0.038
N 1.477 -1.921 -2.529
H -2.274 0.165 -0.961
C 0.929 1.638 0.991
H 1.802 1.209 1.484
H -1.347 -0.177 2.544
N 2.271 -2.157 -1.543
H -0.196 -0.762 -2.657
Si -0.205 0.288 0.409
H 0.422 2.292 1.701
C -0.791 -0.771 1.817
N 1.871 -1.489 -0.426
H -1.291 1.561 -1.430
C 0.780 -0.815 -0.755
H 0.060 -1.224 2.327
N 0.540 -1.084 -2.054

Structure: C[Si](C)(C)c1nnn[nH]1

27
C8H7BClN5O4S
H 1.413 -1.017 5.400
C -1.497 0.816 0.365
H 3.076 0.523 4.356
C 0.107 -0.856 2.430
H 0.208 1.509 -1.848
C -0.110 0.492 -1.642
B -0.275 -0.746 -4.838
C 2.072 0.503 2.467
N -1.434 2.176 0.492
C 0.981 -0.004 1.758
S -3.572 1.400 1.290
C -0.336 0.061 -0.227
O -0.090 0.185 -3.817
N -0.315 -0.365 -2.559
O 0.872 0.364 0.453
C 1.309 -0.717 4.366
H -0.735 -2.191 -3.668
C 2.239 0.141 3.790
H -0.205 -0.927 -6.753
O -0.069 -0.257 -6.083
N -2.606 0.220 0.754
Cl 3.182 1.559 1.694
N 0.262 -1.210 3.709
H -0.757 -1.270 1.928
N -2.526 2.650 1.001
H -0.561 -1.005 -0.208
O -0.632 -2.033 -4.611

Structure: OB(O)O/N=C/[C@@H](Oc1cnccc1Cl)c1nnsn1

22
C7H10N2O2S
S 0.817 -1.724 -0.287
H -0.531 0.490 -4.598
N -3.447 0.645 -3.438
H -0.511 1.790 -3.408
C 1.761 -0.582 3.773
H 1.035 -1.196 4.301
C -0.836 0.767 -3.590
C -0.624 0.290 1.011
H -0.530 -1.198 -2.713
H 2.529 -1.228 3.350
C -2.296 0.710 -3.509
H -0.378 1.348 0.945
H -0.357 -1.155 2.503
C 1.145 0.209 2.650
H 0.903 -0.161 -2.706
O 1.689 1.174 2.149
H -1.710 0.195 1.004
H 2.237 0.104 4.466
N -0.086 -0.226 2.232
O -0.530 0.303 -1.297
C -0.097 -0.382 -0.241
C -0.180 -0.173 -2.597

Structure: CC(=O)NCC(=S)OCCC#N